Bond dissociation enthalpy by substituent (computed, isolated molecules, 298.15 K, ±0.5 kcal/mol):

substituent      molecule                    product                         bond dissociation enthalpy (kcal/mol)
ethyl            CCc1cccc(C=O)c1             CCc1c[c]cc(C=O)c1 + [H]         112.7
aminomethyl      NCc1cccc(C=O)c1             NCc1c[c]cc(C=O)c1 + [H]         112.7
tert-butyl       CC(C)(C)c1cccc(C=O)c1       CC(C)(C)c1c[c]cc(C=O)c1 + [H]   112.7
phenyl           O=Cc1cccc(-c2ccccc2)c1      O=Cc1c[c]cc(-c2ccccc2)c1 + [H]  112.8
H                O=Cc1ccccc1 (benzaldehyde)  O=Cc1c[c]ccc1 + [H]             112.9
propynyl         CC#Cc1cccc(C=O)c1           CC#Cc1c[c]cc(C=O)c1 + [H]       112.9
vinyl            C=Cc1cccc(C=O)c1            C=Cc1c[c]cc(C=O)c1 + [H]        112.9
acetamido        CC(=O)Nc1cccc(C=O)c1        CC(=O)Nc1c[c]cc(C=O)c1 + [H]    113.0
ethynyl          C#Cc1cccc(C=O)c1            C#Cc1c[c]cc(C=O)c1 + [H]        113.1
mercapto         O=Cc1cccc(S)c1              O=Cc1c[c]cc(S)c1 + [H]          113.1
acetyl           CC(=O)c1cccc(C=O)c1         CC(=O)c1c[c]cc(C=O)c1 + [H]     113.1
methoxycarbonyl  COC(=O)c1cccc(C=O)c1        COC(=O)c1c[c]cc(C=O)c1 + [H]    113.2